Proton affinities (computed, gas phase, 298.15 K, from a machine-learned potential, ±0.02 eV):

COC(C)CCC1CC1:

{"ion_formed": "C[OH+]C(C)CCC1CC1", "atom": "O", "proton_affinity_ev": 8.974}

CC(=O)OC(C)(C)C:

{"ion_formed": "CC(=[OH+])OC(C)(C)C", "atom": "O", "proton_affinity_ev": 8.820}
{"ion_formed": "CC(=O)[OH+]C(C)(C)C", "atom": "O", "proton_affinity_ev": 8.102}

CC(N)(O)C1CCC1:

{"ion_formed": "CC([NH3+])(O)C1CCC1", "atom": "N", "proton_affinity_ev": 9.563}

COC(C)CC(C)=O:

{"ion_formed": "C[OH+]C(C)CC(C)=O", "atom": "O", "proton_affinity_ev": 9.294}
{"ion_formed": "COC(C)CC(C)=[OH+]", "atom": "O", "proton_affinity_ev": 9.290}

CNc1cncc(C)c1:

{"ion_formed": "CNc1c[nH+]cc(C)c1", "atom": "N", "proton_affinity_ev": 10.131}
{"ion_formed": "C[NH2+]c1cncc(C)c1", "atom": "N", "proton_affinity_ev": 9.266}

CCCC(C)(C)C=O:

{"ion_formed": "CCCC(C)(C)C=[OH+]", "atom": "O", "proton_affinity_ev": 8.434}

Oc1ccc(Cl)[nH]1:

{"ion_formed": "[OH2+]c1ccc(Cl)[nH]1", "atom": "O", "proton_affinity_ev": 7.329}